Calculated bond strengths of O=NCCOC(F)(F)F (isolated molecules, 298.15 K, ±2 kJ/mol):

bond	radicals formed	bond dissociation enthalpy (kJ/mol)
C-F	O=NCCO[C](F)F + [F]	537
C-O	[O]CCN=O + F[C](F)F	441
C-H	O=NC[CH]OC(F)(F)F + [H]	407
C-O	[CH2]CN=O + [O]C(F)(F)F	402
C-H	O=N[CH]COC(F)(F)F + [H]	298
C-C	[CH2]N=O + [CH2]OC(F)(F)F	250
C-N	[N]=O + [CH2]COC(F)(F)F	163